# Computed bond strengths of O=COCCCCl (gas phase, 298.15 K, from a machine-learned potential, ±1.8 kJ/mol)

bond,radicals formed,bond dissociation enthalpy (kJ/mol)
C-O,[CH]=O + [O]CCCCl,417
C-O,[O]C=O + [CH2]CCCl,387
C-C,[CH2]OC=O + [CH2]CCl,375
C-C,[CH2]COC=O + [CH2]Cl,375
C-Cl,[CH2]CCOC=O + [Cl],357
C-H,O=[C]OCCCCl + [H],414
C-H,O=CO[CH]CCCl + [H],413
C-H,O=COC[CH]CCl + [H],418
C-H,O=COCC[CH]Cl + [H],410